Computed tautomeric equilibria (isolated molecules, 298.15 K, ±0.5 kcal/mol):

tautomer A             tautomer B             ΔH (A to B) (kcal/mol)  ΔG (A to B) (kcal/mol)
COC(=O)CN=CCC=O        COC(=O)CN=CC=CO        -3.8                    -2.6
COC(=O)CN=CCC=O        COC(=O)CNC=CC=O        -8.6                    -7.7
COC(=O)CN=CCC=O        COC(O)=CNC=CC=O        19.3                    19.3
COC(=O)CN=CCC=O        COC(O)=CN=CC=CO        14.8                    16.0
COC(=O)CN=CCCN         COC(O)=CN=CCCN         17.7                    18.2
COC(=O)CN=CCCc1ccccc1  COC(O)=CN=CCCc1ccccc1  17.3                    17.8